**Computed geometry and vibrations (gas phase, Å, at the energy minimum)**

**CP(C)c1nccc(C(=O)Nc2ccc3c(c2)NCN3)n1, C14H16N5OP**

37
C14H16N5OP
H 2.855 -1.457 -3.258
C 1.112 2.974 5.130
H -0.379 -3.815 -5.340
H -2.001 -1.035 -2.178
H -3.570 0.343 2.047
C 1.384 -0.874 -1.791
H 1.852 2.678 2.267
C 0.026 -0.772 -1.488
H 2.117 -0.589 -1.047
C -1.443 0.374 1.772
N -0.238 0.635 2.284
N 1.002 -2.248 -5.266
C -1.520 -0.144 0.356
H 2.038 3.326 5.583
C -2.611 0.562 2.491
C 0.842 -1.725 -3.946
N -1.269 1.299 4.323
H -0.537 -2.632 -6.662
C -0.330 -2.753 -5.602
H 0.374 2.824 5.914
N -1.263 -1.967 -4.773
N -0.301 -0.294 -0.207
C -2.460 1.032 3.788
C -0.956 -1.135 -2.420
O -2.600 -0.382 -0.159
H -3.320 1.202 4.424
H 0.744 3.724 4.430
C -0.515 -1.606 -3.643
H 2.603 1.071 2.200
C -0.199 1.096 3.540
H -2.139 -2.425 -4.575
C 1.804 -1.360 -3.030
P 1.441 1.368 4.310
H 1.275 -1.514 -5.906
H 0.461 -0.039 0.406
H 3.334 2.336 3.187
C 2.387 1.923 2.841

Frequencies (harmonic, cm-1): 18, 21, 38, 48, 67, 110, 126, 141, 162, 174, 176, 194, 195, 233, 263, 267, 277, 308, 336, 355, 389, 427, 436, 444, 485, 543, 548, 577, 623, 630, 683, 691, 698, 708, 738, 744, 758, 783, 793, 811, 814, 834, 852, 859, 887, 889, 896, 924, 934, 936, 970, 972, 1007, 1014, 1020, 1044, 1093, 1110, 1138, 1140, 1196, 1198, 1219, 1242, 1260, 1275, 1314, 1315, 1320, 1330, 1347, 1370, 1372, 1415, 1434, 1452, 1464, 1466, 1474, 1480, 1498, 1535, 1545, 1578, 1598, 1617, 1658, 1668, 1744, 3000, 3036, 3038, 3120, 3124, 3124, 3140, 3150, 3177, 3179, 3205, 3234, 3244, 3515, 3554, 3588
Zero-point energy: 766.6 kJ/mol
Entropy at 298.15 K (vibrations below 60 cm^-1 counted as 60): 599.6 J/(mol K)
Rotational constants (GHz): 0.706, 0.115, 0.100

**CC(C)[C@H]1CCC[C@H](NC[C@H]2C[C@H](O)CCN2)S1, C14H28N2OS**

46
C14H28N2OS
H -2.098 -3.084 -2.077
C 0.227 -3.510 0.468
C 0.733 0.768 1.768
C -0.956 -3.846 -0.432
H 0.236 2.563 -0.215
H 1.073 -4.029 -3.900
C 0.955 2.946 0.514
C 0.680 2.286 1.864
H 1.958 2.696 0.164
C 0.832 4.458 0.598
H -1.863 -3.893 0.175
H 0.880 -2.011 1.874
C -0.715 4.133 2.554
H 0.746 -0.852 -0.297
S -1.571 -1.192 -0.818
H -1.198 0.131 1.614
H -1.329 2.370 1.775
C -0.494 4.861 1.232
C 0.351 -4.122 -3.089
N -0.403 0.258 0.999
C -0.047 -2.737 -2.582
H 0.827 -2.284 -2.105
H -0.521 -4.651 -3.479
H -0.520 5.945 1.378
H -1.694 4.378 2.965
H 0.369 -1.773 -4.472
C -0.453 -1.861 -3.762
C -0.153 -0.992 0.308
O 1.937 4.911 1.385
H -0.864 -2.274 1.855
H -0.818 -4.834 -0.874
C -1.180 -2.820 -1.543
C 0.024 -2.199 1.220
H 0.800 -4.738 -2.312
H 1.651 0.480 1.252
H 1.873 5.865 1.465
H 0.034 4.454 3.280
H -1.302 4.612 0.538
H 0.906 4.886 -0.406
H 1.447 2.607 2.572
H 1.144 -3.454 -0.124
H 0.772 0.348 2.778
H -0.739 -0.863 -3.438
H -1.302 -2.305 -4.286
H 0.375 -4.317 1.188
N -0.613 2.681 2.425

Frequencies (harmonic, cm-1): 12, 28, 44, 63, 70, 111, 121, 154, 168, 186, 221, 244, 256, 268, 273, 284, 316, 323, 348, 371, 378, 386, 395, 408, 434, 451, 491, 501, 523, 575, 639, 691, 711, 744, 788, 798, 823, 850, 856, 866, 890, 902, 918, 931, 936, 940, 967, 973, 985, 1004, 1017, 1030, 1052, 1064, 1082, 1089, 1107, 1122, 1127, 1149, 1154, 1167, 1177, 1183, 1191, 1206, 1213, 1224, 1245, 1268, 1280, 1283, 1294, 1304, 1323, 1337, 1346, 1352, 1361, 1376, 1378, 1381, 1384, 1386, 1397, 1397, 1402, 1407, 1410, 1419, 1432, 1470, 1478, 1484, 1487, 1488, 1494, 1495, 1498, 1500, 1503, 1507, 1511, 1525, 3005, 3006, 3014, 3018, 3019, 3025, 3026, 3027, 3030, 3037, 3037, 3044, 3047, 3049, 3062, 3065, 3069, 3077, 3085, 3088, 3096, 3097, 3103, 3118, 3130, 3472, 3507, 3836
Zero-point energy: 1099.1 kJ/mol
Entropy at 298.15 K (vibrations below 60 cm^-1 counted as 60): 589.0 J/(mol K)
Rotational constants (GHz): 0.790, 0.152, 0.143

**CC(C)[C@H]1CCC[C@@H](NC[C@H]2C[C@H](O)CCN2)S1, C14H28N2OS**

46
C14H28N2OS
C -2.763 -1.149 -2.835
C -3.637 -0.097 -2.160
H 3.902 1.147 -0.271
C 4.766 0.368 1.522
H -2.687 -2.060 -2.243
H -2.174 -1.465 -0.111
C -2.059 0.945 1.779
C 2.295 -0.946 0.707
H 2.945 1.339 2.125
H 5.458 0.025 -1.590
H 4.130 -1.862 0.079
H -2.319 -1.155 2.223
H -4.622 -0.542 -1.979
S -1.539 1.205 -0.919
C -2.827 -0.375 1.654
C -0.891 1.051 0.813
H 1.070 -0.053 -0.836
O 5.657 0.132 -0.657
N 2.698 -0.790 2.103
H -2.728 1.785 1.589
H 3.737 0.436 3.411
C -3.136 0.324 -0.772
C 1.276 0.093 0.232
H 5.364 -0.497 1.814
H -3.804 -0.245 2.121
C 3.491 0.411 2.350
C 4.429 0.241 0.052
H 1.671 1.104 0.346
C -3.829 1.110 -3.070
H -4.294 0.811 -4.009
H -3.188 -1.416 -3.803
C 3.544 -0.977 -0.172
H -1.757 -0.765 -3.001
H 1.808 -1.924 0.631
H -3.907 -1.462 0.128
C -3.012 -0.839 0.203
H -3.863 1.038 -0.373
H -1.677 1.052 2.795
H 3.256 -1.049 -1.224
H -4.462 1.863 -2.600
N 0.070 0.000 1.043
H -0.372 1.998 0.964
H -0.363 -0.903 0.894
H 5.361 1.266 1.687
H -2.872 1.577 -3.305
H 1.857 -0.751 2.665

Frequencies (harmonic, cm-1): 22, 27, 47, 60, 76, 106, 128, 168, 178, 198, 215, 223, 229, 246, 262, 270, 293, 312, 329, 347, 374, 390, 397, 435, 460, 465, 484, 518, 523, 533, 620, 640, 664, 720, 772, 800, 812, 837, 842, 858, 872, 903, 928, 931, 949, 958, 972, 981, 998, 1020, 1030, 1043, 1075, 1086, 1096, 1105, 1110, 1123, 1126, 1146, 1152, 1166, 1178, 1192, 1210, 1217, 1219, 1233, 1257, 1261, 1280, 1293, 1301, 1306, 1308, 1317, 1334, 1351, 1354, 1358, 1366, 1371, 1380, 1385, 1398, 1409, 1410, 1412, 1420, 1424, 1446, 1480, 1487, 1491, 1493, 1498, 1500, 1502, 1506, 1509, 1511, 1517, 1518, 1528, 2947, 2984, 2986, 3000, 3009, 3017, 3023, 3031, 3031, 3038, 3043, 3050, 3051, 3063, 3068, 3072, 3084, 3084, 3088, 3100, 3105, 3107, 3109, 3112, 3118, 3515, 3524, 3837
Zero-point energy: 1099.2 kJ/mol
Entropy at 298.15 K (vibrations below 60 cm^-1 counted as 60): 591.5 J/(mol K)
Rotational constants (GHz): 0.710, 0.166, 0.149

**C=C(/C=C/C#N)C(C)(C)C, C9H13N**

23
C9H13N
C 0.215 -0.698 -0.073
C -0.708 0.420 -0.534
C 1.386 -0.293 0.723
C -1.137 1.251 0.681
H 0.367 0.747 -2.394
C -1.956 -0.124 -1.221
H 1.876 0.639 0.471
H -2.520 -0.780 -0.559
H 0.913 1.791 -1.077
H -1.790 2.064 0.364
C 3.023 -0.579 2.482
N 3.957 -0.250 3.083
H 0.758 -2.734 -0.060
H -1.679 0.635 1.399
H -0.622 2.115 -1.870
H -2.602 0.707 -1.505
H 1.388 -1.911 2.089
C 1.866 -1.000 1.757
C 0.039 1.319 -1.526
C 0.032 -1.993 -0.365
H -0.279 1.689 1.192
H -1.706 -0.676 -2.127
H -0.820 -2.340 -0.928

Frequencies (harmonic, cm-1): 54, 88, 102, 140, 213, 246, 270, 279, 294, 326, 336, 369, 376, 442, 456, 528, 568, 642, 727, 746, 857, 886, 933, 947, 957, 963, 984, 999, 1016, 1052, 1052, 1184, 1246, 1253, 1284, 1322, 1356, 1402, 1403, 1429, 1450, 1488, 1491, 1496, 1512, 1514, 1529, 1657, 1675, 2273, 3030, 3032, 3036, 3108, 3108, 3111, 3114, 3115, 3118, 3161, 3175, 3195, 3253
Zero-point energy: 516.6 kJ/mol
Entropy at 298.15 K (vibrations below 60 cm^-1 counted as 60): 432.2 J/(mol K)
Rotational constants (GHz): 2.671, 0.663, 0.606